Computed enthalpies of isomers (gas phase, 298.15 K)

**C10H12O (±0.009 eV)**

isomer: enthalpy above the lowest of these (eV)
COC/C=C\c1ccccc1: 0.078
COC/C=C/c1ccccc1: 0.000

**C6H8O3 (±0.008 eV)**

C/C(C=O)=C/CC(=O)O: 0.114
C/C(C=O)=C\CC(=O)O: 0.000

**C12H15NO (±0.01 eV)**

CC(=O)N/C=C/CCc1ccccc1: 0.126
CC(=O)N/C=C\CCc1ccccc1: 0.000

**C15H13BN4O2S (±0.014 eV)**

CS/C(=N\c1ccccc1B(O)O)c1cc2ncncc2cn1: 0.062
CS/C(=N/c1ccccc1B(O)O)c1cc2ncncc2cn1: 0.000

**C16H23BrOS (±0.04 eV)**

C=C[C@@H]1CCCC[C@H](CCCc2csc(Br)c2)CO1: 1.347
CC[C@@H]1SCC[C@H](C)[C@H]1OCc1cccc(Br)c1C: 0.000

**C7H9NO3S (±0.01 eV)**

CO/C(=N\O)c1ccsc1OC: 0.096
CO/C(=N/O)c1ccsc1OC: 0.000

**C15H20F3N3O2 (±0.014 eV)**

FC(F)(F)[C@@]1(Oc2cccnc2)NCC[C@H]2NCCCOC[C@@H]21: 0.098
FC(F)(F)[C@@]1(Oc2cccnc2)NCC[C@H]2NCCCOC[C@H]21: 0.085
FC(F)(F)[C@@]1(Oc2cccnc2)NCC[C@@H]2NCCCOC[C@@H]21: 0.073
FC(F)(F)[C@@]1(Oc2cccnc2)NCC[C@@H]2NCCCOC[C@H]21: 0.000

**C8H15NO2 (±0.009 eV)**

CC(C)(C)C/C=C\CON=O: 0.058
CC(C)(C)C/C=C/CON=O: 0.000